**Conformers of C=C(CF)[C@@H]1CO1, computed (isolated molecules, atoms numbered as in the SMILES, hydrogens last, ±0.1 kcal/mol)**

conformer: shape | energy above the lowest (kcal/mol)
1: C1-C2-C3-F4 107°; C1-C2-C5-C6 -154° | 0.00
2: C1-C2-C3-F4 124°; C1-C2-C5-C6 73° | 0.84
3: C1-C2-C3-F4 -1°; C1-C2-C5-C6 -45° | 1.91